Reaction enthalpies from bond strengths (computed, isolated molecules, 298.15 K, bond dissociation enthalpies in kcal/mol, from a machine-learned potential, ±0.6 kcal/mol)

C=CC(OC(C)=N)c1ccc(C(F)(F)F)cc1 + hydrogen ([H][H]) -> C=CC(O)c1ccc(C(F)(F)F)cc1 + CC=N
Broken: O-C in C=CC(OC(C)=N)c1ccc(C(F)(F)F)cc1 99.2, H-H in hydrogen ([H][H]) 104.1
Formed: O-H in C=CC(O)c1ccc(C(F)(F)F)cc1 107.2, C-H in CC=N 94.9
ΔH = 203.3 - 202.1 = 1.2 kcal/mol

C=CC(OC(C)=N)c1ccc(C)cc1 + hydrogen ([H][H]) -> C=CCOC(C)=N + toluene (Cc1ccccc1)
Broken: C-C in C=CC(OC(C)=N)c1ccc(C)cc1 86.6, H-H in hydrogen ([H][H]) 104.1
Formed: C-H in C=CCOC(C)=N 83.0, C-H in toluene (Cc1ccccc1) 112.9
ΔH = 190.7 - 195.9 = -5.2 kcal/mol

C=CC(OC(C)=N)c1ccc(Cl)cc1 + hydrogen chloride (Cl) -> C=CC(Cl)c1ccc(Cl)cc1 + CC(=N)O
Broken: C-O in C=CC(OC(C)=N)c1ccc(Cl)cc1 58.2, Cl-H in hydrogen chloride (Cl) 103.0
Formed: C-Cl in C=CC(Cl)c1ccc(Cl)cc1 61.4, O-H in CC(=N)O 100.8
ΔH = 161.2 - 162.2 = -1.0 kcal/mol